Proton affinities of FC(F)(F)OC1CCN1 (computed, gas phase, 298.15 K, machine-learned potential, ±2 kJ/mol)

{"ion_formed": "FC(F)(F)OC1CC[NH2+]1", "atom": "N", "proton_affinity_kj_per_mol": 898}